Proton affinities of CN(C)c1nc2ccc(C(C)(C)C)cc2[nH]1 (calculated, isolated molecules, 298.15 K, machine-learned potential, ±0.03 eV)

ion formed: atom, proton affinity (eV)
CN(C)c1[nH]c2cc(C(C)(C)C)ccc2[nH+]1: N, 10.418
C[NH+](C)c1nc2ccc(C(C)(C)C)cc2[nH]1: N, 9.371